Relaxed molecules: computed positions (Å); atoms in the order of the SMILES, hydrogens last

**CC(C)(C)[C@@H](Br)CCCCO**

C1: at (2.468, 0.757, -2.310)
C2: at (1.908, 0.014, -1.098)
C3: at (2.612, 0.565, 0.149)
C4: at (2.202, -1.478, -1.228)
C5: at (0.403, 0.295, -0.945)
Br6: at (-0.580, -0.154, -2.602)
C7: at (-0.299, -0.406, 0.207)
C8: at (-1.676, 0.160, 0.519)
C9: at (-2.329, -0.549, 1.697)
C10: at (-3.681, 0.027, 2.050)
O11: at (-3.487, 1.375, 2.467)
H12: at (2.228, 1.821, -2.259)
H13: at (3.553, 0.656, -2.332)
H14: at (2.068, 0.364, -3.241)
H15: at (3.691, 0.498, 0.013)
H16: at (2.361, 1.615, 0.311)
H17: at (2.359, 0.009, 1.050)
H18: at (1.874, -2.029, -0.348)
H19: at (1.708, -1.898, -2.103)
H20: at (3.276, -1.631, -1.337)
H21: at (0.260, 1.373, -0.869)
H22: at (0.326, -0.301, 1.096)
H23: at (-0.371, -1.474, -0.008)
H24: at (-1.589, 1.224, 0.747)
H25: at (-2.318, 0.073, -0.359)
H26: at (-1.685, -0.487, 2.576)
H27: at (-2.457, -1.610, 1.464)
H28: at (-4.140, -0.557, 2.852)
H29: at (-4.340, -0.011, 1.177)
H30: at (-4.342, 1.758, 2.664)

Angles: C1–C2–C3 108°, C1–C2–C4 110°, C1–C2–C5 110°, C3–C2–C4 109°, C3–C2–C5 108°, C4–C2–C5 112°, C2–C5–Br6 111°, C2–C5–C7 116°, Br6–C5–C7 107°, C5–C7–C8 114°, C7–C8–C9 112°, C8–C9–C10 113°, C9–C10–O11 108°

**C#CCC/C=C\C(N)=O**

C1: at (-3.444, 1.101, -0.391)
C2: at (-2.579, 0.289, -0.606)
C3: at (-1.526, -0.702, -0.826)
C4: at (-0.750, -1.032, 0.458)
C5: at (-0.076, 0.182, 1.021)
C6: at (1.149, 0.631, 0.722)
C7: at (2.068, -0.019, -0.244)
N8: at (3.348, 0.449, -0.200)
O9: at (1.730, -0.879, -1.042)
H10: at (-4.210, 1.815, -0.216)
H11: at (-1.973, -1.615, -1.220)
H12: at (-0.822, -0.337, -1.573)
H13: at (-0.016, -1.795, 0.217)
H14: at (-1.446, -1.425, 1.200)
H15: at (-0.653, 0.767, 1.727)
H16: at (1.510, 1.528, 1.211)
H17: at (3.658, 1.049, 0.539)
H18: at (4.031, -0.008, -0.775)

Angles: C1–C2–C3 178°, C2–C3–C4 113°, C3–C4–C5 112°, C4–C5–C6 127°, C5–C6–C7 124°, C6–C7–N8 114°, C6–C7–O9 124°, N8–C7–O9 122°

**O=C(C[SiH3])NCCCO**

O1: at (-1.672, -0.052, 0.649)
C2: at (-0.610, -0.593, 0.942)
C3: at (-0.493, -2.088, 1.040)
Si4: at (-0.279, -2.857, -0.667)
N5: at (0.527, 0.107, 1.156)
C6: at (0.592, 1.555, 1.036)
C7: at (0.985, 2.035, -0.355)
C8: at (0.008, 1.606, -1.440)
O9: at (-1.304, 2.058, -1.193)
H10: at (0.339, -2.392, 1.677)
H11: at (-1.419, -2.464, 1.472)
H12: at (0.971, -2.346, -1.266)
H13: at (-0.183, -4.322, -0.526)
H14: at (-1.418, -2.505, -1.530)
H15: at (1.369, -0.403, 1.352)
H16: at (1.299, 1.921, 1.777)
H17: at (-0.392, 1.940, 1.295)
H18: at (1.031, 3.126, -0.333)
H19: at (1.985, 1.669, -0.606)
H20: at (0.027, 0.516, -1.552)
H21: at (0.320, 2.032, -2.393)
H22: at (-1.684, 1.456, -0.539)

Angles: O1–C2–C3 121°, O1–C2–N5 122°, C3–C2–N5 116°, C2–C3–Si4 111°, C2–N5–C6 123°, N5–C6–C7 114°, C6–C7–C8 113°, C7–C8–O9 112°

**C=C[C@H]1C=C[C@@H]([SiH3])C=C1**

C1: at (-0.126, -1.359, -3.058)
C2: at (0.032, -0.958, -1.798)
C3: at (-0.640, 0.254, -1.201)
C4: at (-1.527, -0.146, -0.053)
C5: at (-1.249, 0.124, 1.224)
C6: at (-0.016, 0.855, 1.657)
Si7: at (1.185, -0.362, 2.461)
C8: at (0.668, 1.531, 0.510)
C9: at (0.390, 1.262, -0.768)
H10: at (-0.773, -0.820, -3.739)
H11: at (0.382, -2.231, -3.440)
H12: at (0.684, -1.508, -1.127)
H13: at (-1.259, 0.694, -1.990)
H14: at (-2.426, -0.696, -0.301)
H15: at (-1.930, -0.205, 2.000)
H16: at (-0.269, 1.591, 2.428)
H17: at (1.565, -1.379, 1.462)
H18: at (2.394, 0.351, 2.923)
H19: at (0.546, -1.022, 3.618)
H20: at (1.436, 2.257, 0.746)
H21: at (0.936, 1.768, -1.554)

Angles: C1–C2–C3 124°, C2–C3–C4 111°, C2–C3–C9 110°, C4–C3–C9 111°, C3–C4–C5 124°, C4–C5–C6 123°, C5–C6–Si7 109°, C5–C6–C8 112°, Si7–C6–C8 109°, C6–C8–C9 123°, C3–C9–C8 124°

**O=C(O)C(O)(O)CCF**

O1: at (1.617, 1.519, -1.743)
C2: at (1.456, 0.811, -0.784)
O3: at (2.376, 0.610, 0.163)
C4: at (0.164, 0.022, -0.547)
O5: at (-0.852, 0.604, -1.301)
O6: at (0.494, -1.267, -0.991)
C7: at (-0.279, 0.040, 0.912)
C8: at (-1.648, -0.568, 1.101)
F9: at (-1.623, -1.916, 0.718)
H10: at (3.159, 1.111, -0.100)
H11: at (-0.448, 0.920, -2.118)
H12: at (-0.210, -1.859, -0.706)
H13: at (-0.325, 1.075, 1.254)
H14: at (0.458, -0.486, 1.513)
H15: at (-2.392, -0.074, 0.483)
H16: at (-1.946, -0.539, 2.146)

Angles: O1–C2–O3 124°, O1–C2–C4 123°, O3–C2–C4 113°, C2–C4–O5 108°, C2–C4–O6 103°, C2–C4–C7 113°, O5–C4–O6 113°, O5–C4–C7 108°, O6–C4–C7 112°, C4–C7–C8 112°, C7–C8–F9 110°

**C#Cc1cccc(F)c1**

C1: at (-1.582, -0.523, 2.925)
C2: at (-1.016, -0.338, 1.875)
C3: at (-0.349, -0.120, 0.628)
C4: at (-0.838, -0.705, -0.545)
C5: at (-0.187, -0.490, -1.752)
C6: at (0.952, 0.305, -1.812)
C7: at (1.416, 0.873, -0.639)
F8: at (2.514, 1.643, -0.684)
C9: at (0.795, 0.681, 0.580)
H10: at (-2.080, -0.687, 3.847)
H11: at (-1.722, -1.323, -0.498)
H12: at (-0.568, -0.945, -2.655)
H13: at (1.475, 0.487, -2.739)
H14: at (1.191, 1.144, 1.471)

Angles: C1–C2–C3 180°, C2–C3–C4 120°, C2–C3–C9 120°, C4–C3–C9 120°, C3–C4–C5 120°, C4–C5–C6 121°, C5–C6–C7 118°, C6–C7–F8 119°, C6–C7–C9 123°, F8–C7–C9 119°, C3–C9–C7 119°

**C#CC/C=C/SCC=C**

C1: at (-1.867, -1.831, -1.676)
C2: at (-2.177, -0.687, -1.453)
C3: at (-2.535, 0.699, -1.172)
C4: at (-1.560, 1.422, -0.280)
C5: at (-0.506, 0.850, 0.301)
S6: at (0.528, 1.701, 1.426)
C7: at (2.110, 0.875, 1.064)
C8: at (2.088, -0.569, 1.434)
C9: at (2.163, -1.558, 0.544)
H10: at (-1.606, -2.840, -1.879)
H11: at (-2.623, 1.241, -2.118)
H12: at (-3.530, 0.724, -0.719)
H13: at (-1.770, 2.471, -0.108)
H14: at (-0.278, -0.197, 0.139)
H15: at (2.352, 1.012, 0.012)
H16: at (2.839, 1.423, 1.661)
H17: at (1.972, -0.793, 2.487)
H18: at (2.131, -2.593, 0.850)
H19: at (2.265, -1.353, -0.514)

Angles: C1–C2–C3 179°, C2–C3–C4 114°, C3–C4–C5 124°, C4–C5–S6 123°, C5–S6–C7 99°, S6–C7–C8 112°, C7–C8–C9 124°

**O=CC(=O)/C=C/[C@@H](O)CO**

O1: at (2.589, -1.486, 2.705)
C2: at (2.099, -0.454, 3.089)
C3: at (1.171, 0.402, 2.235)
O4: at (0.723, 1.412, 2.741)
C5: at (0.888, -0.063, 0.867)
C6: at (0.085, 0.653, 0.074)
C7: at (-0.266, 0.279, -1.324)
O8: at (0.398, -0.908, -1.686)
C9: at (-1.768, 0.108, -1.472)
O10: at (-1.984, -0.224, -2.837)
H11: at (2.278, -0.039, 4.094)
H12: at (1.349, -0.980, 0.532)
H13: at (-0.345, 1.572, 0.458)
H14: at (0.036, 1.102, -1.986)
H15: at (0.017, -1.182, -2.525)
H16: at (-2.102, -0.697, -0.813)
H17: at (-2.281, 1.036, -1.205)
H18: at (-2.884, -0.532, -2.945)

Angles: O1–C2–C3 123°, C2–C3–O4 117°, C2–C3–C5 117°, O4–C3–C5 125°, C3–C5–C6 120°, C5–C6–C7 124°, C6–C7–O8 110°, C6–C7–C9 111°, O8–C7–C9 110°, C7–C9–O10 106°